# Computed vibrations (isolated molecules, harmonic)

## COC(=O)[C@H]1CCC[C@H](CO)N1, C8H15NO3

Harmonic vibrations (cm^-1): 41, 75, 103, 115, 154, 167, 181, 249, 286, 299, 319, 352, 406, 455, 516, 524, 560, 628, 716, 767, 780, 830, 872, 890, 925, 930, 971, 1003, 1028, 1065, 1083, 1100, 1104, 1146, 1166, 1186, 1202, 1214, 1225, 1243, 1268, 1290, 1320, 1343, 1364, 1368, 1376, 1386, 1393, 1416, 1454, 1478, 1483, 1493, 1497, 1506, 1508, 1509, 1527, 1795, 2998, 3024, 3027, 3040, 3059, 3060, 3067, 3074, 3086, 3088, 3093, 3150, 3184, 3532, 3715
Zero-point energy: 148.5 kcal/mol
Entropy at 298.15 K (vibrations below 60 cm^-1 counted as 60): 454.0 J/(mol K)
Rotational constants (GHz): 1.529, 0.569, 0.485

## COC(=O)[C@H]1CCC[C@@H](Cl)N1, C7H12ClNO2

Harmonic vibrations (cm^-1): 34, 101, 120, 143, 157, 181, 233, 278, 318, 335, 349, 431, 467, 509, 529, 646, 772, 804, 813, 855, 887, 908, 948, 970, 1014, 1061, 1079, 1121, 1158, 1168, 1186, 1194, 1221, 1236, 1270, 1282, 1295, 1334, 1349, 1369, 1381, 1391, 1408, 1472, 1481, 1489, 1490, 1497, 1502, 1508, 1795, 2900, 2985, 3025, 3055, 3058, 3068, 3092, 3115, 3120, 3152, 3182, 3536
Zero-point energy: 121.3 kcal/mol
Entropy at 298.15 K (vibrations below 60 cm^-1 counted as 60): 433.7 J/(mol K)
Rotational constants (GHz): 1.875, 0.513, 0.414

## COC(=O)[C@H]1CCC[C@@H](O)N1, C7H13NO3

Harmonic vibrations (cm^-1): 19, 90, 140, 168, 179, 208, 253, 317, 346, 378, 404, 435, 471, 534, 561, 594, 697, 746, 797, 843, 848, 906, 917, 934, 991, 1026, 1061, 1081, 1088, 1126, 1176, 1180, 1186, 1215, 1223, 1271, 1290, 1305, 1327, 1367, 1372, 1390, 1395, 1398, 1448, 1476, 1480, 1491, 1497, 1502, 1508, 1532, 1769, 3023, 3039, 3049, 3053, 3056, 3068, 3095, 3111, 3122, 3152, 3183, 3548, 3799
Zero-point energy: 130.5 kcal/mol
Entropy at 298.15 K (vibrations below 60 cm^-1 counted as 60): 421.2 J/(mol K)
Rotational constants (GHz): 1.867, 0.871, 0.758